Effects of one substituent (calculated, gas phase, 298.15 K, ±0.5 kcal/mol)

Bond dissociation enthalpy:

substituent: molecule | product | bond dissociation enthalpy (kcal/mol)
- H: CNC(=O)NC | C[NH] + CN[C]=O | 93.3
- methyl: CCNC(=O)NC | CC[NH] + CN[C]=O | 93.5
- ethyl: CCCNC(=O)NC | CCC[NH] + CN[C]=O | 93.5
- carbamoyl: CNC(=O)NCC(N)=O | CN[C]=O + [NH]CC(N)=O | 93.7
- fluoro: CNC(=O)NCF | CN[C]=O + [NH]CF | 94.0
- hydroxymethyl: CNC(=O)NCCO | CN[C]=O + [NH]CCO | 94.0
- dimethylamino: CNC(=O)NCN(C)C | CN[C]=O + CN(C)C[NH] | 94.1
- vinyl: C=CCNC(=O)NC | C=CC[NH] + CN[C]=O | 94.1
- carboxy: CNC(=O)NCC(=O)O | CN[C]=O + [NH]CC(=O)O | 94.2
- chloro: CNC(=O)NCCl | CN[C]=O + [NH]CCl | 94.2
- aminomethyl: CNC(=O)NCCN | CN[C]=O + [NH]CCN | 94.3
- methylthio: CNC(=O)NCSC | CN[C]=O + CSC[NH] | 94.3
- amino: CNC(=O)NCN | CN[C]=O + [NH]CN | 94.3
- nitro: CNC(=O)NC[N+](=O)[O-] | CN[C]=O + [NH]C[N+](=O)[O-] | 94.6
- acetyl: CNC(=O)NCC(C)=O | CN[C]=O + CC(=O)C[NH] | 94.9
- benzyl: CNC(=O)NCCc1ccccc1 | CN[C]=O + [NH]CCc1ccccc1 | 95.3
- methoxy: CNC(=O)NCOC | CN[C]=O + COC[NH] | 95.5
- hydroxy: CNC(=O)NCO | CN[C]=O + [NH]CO | 96.2
- methylsulfonyl: CNC(=O)NCS(C)(=O)=O | CN[C]=O + CS(=O)(=O)C[NH] | 96.4
- acetoxy: CNC(=O)NCOC(C)=O | CN[C]=O + CC(=O)OC[NH] | 97.0

Proton affinity:

substituent: molecule | product | proton affinity (kcal/mol)
- cyano: N#Cc1cccnc1CN | N#Cc1ccc[nH+]c1CN | 223.6
- methylsulfonyl: CS(=O)(=O)c1cccnc1CN | CS(=O)(=O)c1ccc[nH+]c1CN | 226.5
- trifluoromethyl: NCc1ncccc1C(F)(F)F | NCc1[nH+]cccc1C(F)(F)F | 227.4
- fluoro: NCc1ncccc1F | NCc1[nH+]cccc1F | 229.1
- hydroxy: NCc1ncccc1O | NCc1[nH+]cccc1O | 229.6
- carbamoyl: NCc1ncccc1C(N)=O | NCc1[nH+]cccc1C(N)=O | 230.0
- chloro: NCc1ncccc1Cl | NCc1[nH+]cccc1Cl | 230.1
- carboxy: NCc1ncccc1C(=O)O | NCc1[nH+]cccc1C(=O)O | 230.2
- acetamido: CC(=O)Nc1cccnc1CN | CC(=O)Nc1ccc[nH+]c1CN | 231.9
- ethynyl: C#Cc1cccnc1CN | C#Cc1ccc[nH+]c1CN | 233.2
- acetoxy: CC(=O)Oc1cccnc1CN | CC(=O)Oc1ccc[nH+]c1CN | 233.5
- acetyl: CC(=O)c1cccnc1CN | CC(=O)c1ccc[nH+]c1CN | 233.8
- H: NCc1ccccn1 (2-aminomethylpyridine) | NCc1cccc[nH+]1 | 234.2
- methoxycarbonyl: COC(=O)c1cccnc1CN | COC(=O)c1ccc[nH+]c1CN | 234.6
- methyl: Cc1cccnc1CN | Cc1ccc[nH+]c1CN | 237.1
- phenyl: NCc1ncccc1-c1ccccc1 | NCc1[nH+]cccc1-c1ccccc1 | 237.8
- ethyl: CCc1cccnc1CN | CCc1ccc[nH+]c1CN | 238.1
- isopropyl: CC(C)c1cccnc1CN | CC(C)c1ccc[nH+]c1CN | 238.8
- dimethylamino: CN(C)c1cccnc1CN | CN(C)c1ccc[nH+]c1CN | 239.0
- tert-butyl: CC(C)(C)c1cccnc1CN | CC(C)(C)c1ccc[nH+]c1CN | 239.5

substituent: molecule | product | proton affinity (kcal/mol)
- nitro: O=[N+]([O-])C(O)COP(=O)(O)O | O=[N+]([O-])C(O)COP(=O)(O)[OH2+] | 173.4
- cyano: N#CC(O)COP(=O)(O)O | N#CC(O)COP(=O)(O)[OH2+] | 175.3
- fluoro: O=P(O)(O)OCC(O)F | O=P(O)([OH2+])OCC(O)F | 179.2
- bromo: O=P(O)(O)OCC(O)Br | O=P(O)([OH2+])OCC(O)Br | 180.0
- trifluoromethoxy: O=P(O)(O)OCC(O)OC(F)(F)F | O=P(O)([OH2+])OCC(O)OC(F)(F)F | 180.1
- trifluoromethyl: O=P(O)(O)OCC(O)C(F)(F)F | O=P(O)([OH2+])OCC(O)C(F)(F)F | 180.3
- chloro: O=P(O)(O)OCC(O)Cl | O=P(O)([OH2+])OCC(O)Cl | 180.7